Computed forces (±0.009 eV/Å), one bond to hydrogen stretched or pressed. Atoms in the order of the SMILES, hydrogens last

| molecule | bond | relaxed length (Å) | length (Å) | force on H, away from its neighbour (eV/Å) | energy above the relaxed shape (eV) |
| --- | --- | --- | --- | --- | --- |
| N#Cc1ccc(-c2ccc([C@@H]3CO3)o2)cc1 | C5–H18 | 1.08 | 0.95 | 6.68 | 0.38 |
| C=C(/C=C/Cc1ccccc1)CCl | C4–H17 | 1.08 | 1.00 | 3.84 | 0.15 |
| O=[N+]([O-])/C=C/OCC1CCC1 | C7–H15 | 1.09 | 1.01 | 3.61 | 0.14 |